Calculated positions (Å) and forces (meV/Å, ±9), distorted molecules. Atoms in the order of the SMILES, hydrogens last

C=CO[C@H](Br)/C=C/F:

Energy above the relaxed shape: 1965 meV

14
positions, forces
C 1.709 -1.388 1.112 4791 -1840 -2686
C 0.636 -0.836 1.491 -1484 3965 -6849
O -0.231 0.005 0.729 601 -388 2554
C 0.157 0.318 -0.508 161 -3664 -3054
Br 1.706 1.392 -0.685 1299 1007 162
C -0.914 0.977 -1.278 -4203 465 -1342
C -2.229 1.115 -0.827 6862 -1924 5010
F -3.177 1.713 -1.344 -3619 2158 -3251
H 2.387 -1.378 0.185 -1715 488 1427
H 2.079 -2.029 1.862 649 -750 730
H 0.216 -1.027 2.310 -3278 -1273 6576
H 0.490 -0.731 -1.059 -733 2485 1024
H -0.825 1.209 -2.360 702 -214 885
H -2.369 1.024 0.288 -33 -514 -1185

CS(=O)(=O)[C@H](O)/C=C/C(=O)[C@H]1CO1:

Energy above the relaxed shape: 5902 meV

23
positions, forces
C -1.284 -0.558 -2.324 1297 -3720 -3842
S 0.201 0.517 -2.900 -10557 2833 -2806
O 0.855 -0.254 -3.894 1505 -338 -979
O -0.573 1.901 -3.282 4087 -5028 1809
C 1.201 0.595 -1.562 -2599 -4985 5297
O 1.763 -0.695 -1.236 964 70 -6021
C 0.536 1.082 -0.361 -93 -1131 1979
C 0.522 0.427 0.801 -14 -2057 1370
C -0.328 0.998 2.020 3968 -5634 1256
O -0.897 1.994 2.079 -2723 4993 -1107
C -0.323 0.232 3.388 3280 -9043 -9306
C -0.518 -1.380 3.275 3811 6417 -2288
O 0.801 -0.871 3.513 -1959 1826 183
H -1.863 -0.154 -1.566 -761 1082 1434
H -0.842 -1.657 -1.998 -1050 2898 -802
H -2.049 -0.768 -3.329 2598 871 2777
H 1.793 1.218 -1.943 6042 5198 -2265
H 2.047 -0.982 -2.314 -888 573 4541
H -0.050 1.919 -0.274 -1070 2411 -895
H 1.048 -0.598 0.916 -961 2039 91
H -0.522 0.769 4.128 -1640 3995 6583
H -0.920 -1.794 4.041 -2648 -2709 4856
H -0.580 -1.853 2.358 -590 -558 -1865

O=C(CC1CCC1)[C@H](O)c1ccccc1:

Energy above the relaxed shape: 11911 meV

31
positions, forces
O 1.153 0.130 -2.064 7284 -205 -3984
C 0.188 0.470 -1.586 -5493 1278 4053
C -0.746 -0.772 -1.175 1394 5888 -1435
C -0.211 -2.017 -1.610 -7694 9578 31109
C -0.857 -2.996 -0.745 6965 -8384 -13633
C 0.589 -3.777 -0.437 -2773 -249 -3342
C 1.026 -2.345 -0.604 3548 -705 -3924
C -0.131 2.075 -1.072 5346 -2028 252
O 0.853 3.034 -1.695 -3128 -1540 1892
C -0.142 2.083 0.416 -1350 -114 -3681
C 0.978 2.085 1.075 6344 790 -1300
C 0.884 2.190 2.419 9352 -58 1151
C -0.206 2.368 3.100 -1172 -395 2222
C -1.362 2.355 2.382 -3822 -1552 4089
C -1.339 2.096 1.071 -2750 1163 -2837
H -0.789 -0.472 -0.153 -656 -1156 1160
H -1.558 -0.429 -1.688 -3298 281 -919
H 0.100 -2.257 -2.266 10712 -8754 -26869
H -1.503 -3.566 -1.524 512 -200 1404
H -1.416 -2.940 -0.085 -8604 2632 11432
H 0.641 -4.262 0.520 408 -370 102
H 0.752 -4.465 -1.426 0 1458 2767
H 1.075 -1.926 0.306 -1115 2070 3304
H 2.084 -2.083 -0.923 -951 -676 -422
H -1.078 2.133 -1.292 -5004 1498 -2367
H 1.299 2.357 -2.158 1679 -691 -1386
H 2.080 2.194 0.448 -3351 -615 2045
H 2.027 2.178 2.939 -3412 1 -884
H -0.099 2.257 4.157 -676 571 544
H -2.260 2.167 3.093 900 971 -1907
H -2.237 2.187 0.382 803 -488 1367